# Tautomers (computed, gas phase, 298.15 K, from a machine-learned potential, ±0.6 kcal/mol)

| tautomer A | tautomer B | ΔH (A to B) (kcal/mol) | ΔG (A to B) (kcal/mol) |
| --- | --- | --- | --- |
| O=Cc1nc2ccc(C(=O)O)cc2[nH]1 | O=CC1N=c2ccc(C(=O)O)cc2=N1 | 37.5 | 36.9 |
| O=Cc1nc2ccc(C(=O)O)cc2[nH]1 | O=C(O)c1ccc2c(c1)=NC(=CO)N=2 | 24.3 | 24.4 |
| O=Cc1nc2ccc(C(=O)O)cc2[nH]1 | O=CC1=Nc2cc(=C(O)O)ccc2=N1 | 45.1 | 44.8 |
| O=Cc1nc2ccc(C(=O)O)cc2[nH]1 | O=CC1=NC2=CC(C(=O)O)C=CC2=N1 | 42.4 | 41.7 |